# Calculated proton affinities (isolated molecules, 298.15 K, from a machine-learned potential, ±2 kJ/mol)

## Cc1ccc(C#N)nn1

ion formed: atom, proton affinity (kJ/mol)
- Cc1ccc(C#N)n[nH+]1: N, 884
- Cc1ccc(C#N)[nH+]n1: N, 873
- Cc1ccc(C#[NH+])nn1: N, 786

## Cc1ccc(C(=O)O)nn1

- Cc1ccc(C(=O)O)[nH+]n1: N, 910
- Cc1ccc(C(=O)O)n[nH+]1: N, 903
- Cc1ccc(C(O)=[OH+])nn1: O, 829

## Cc1ccc(C(C)(C)C)nn1

- Cc1ccc(C(C)(C)C)[nH+]n1: N, 969
- Cc1ccc(C(C)(C)C)n[nH+]1: N, 961

## Cc1ccc(C(F)(F)F)nn1

- Cc1ccc(C(F)(F)F)n[nH+]1: N, 899
- Cc1ccc(C(F)(F)F)[nH+]n1: N, 891

## Cc1ccc(C(N)=O)nn1

- Cc1ccc(C(N)=O)n[nH+]1: N, 916
- Cc1ccc(C(N)=O)[nH+]n1: N, 913
- Cc1ccc(C(N)=[OH+])nn1: O, 878

## Cc1ccc(C)nn1

- Cc1ccc(C)[nH+]n1: N, 952

## Cc1ccc(Cc2ccccc2)nn1

- Cc1ccc(Cc2ccccc2)[nH+]n1: N, 973
- Cc1ccc(Cc2ccccc2)n[nH+]1: N, 960

## Cc1ccc(Cl)nn1

- Cc1ccc(Cl)n[nH+]1: N, 915
- Cc1ccc(Cl)[nH+]n1: N, 910

## Cc1ccc(F)nn1

- Cc1ccc(F)n[nH+]1: N, 909
- Cc1ccc(F)[nH+]n1: N, 892

## Cc1ccc(N)nn1

- Cc1ccc(N)n[nH+]1: N, 968
- Cc1ccc(N)[nH+]n1: N, 961
- Cc1ccc([NH3+])nn1: N, 854

## Cc1ccc(S(C)(=O)=O)nn1

- Cc1ccc(S(C)(=O)=O)[nH+]n1: N, 900
- Cc1ccc(S(C)(=O)=O)n[nH+]1: N, 899
- Cc1ccc(S(C)(=O)=[OH+])nn1: O, 828

## Cc1ccc(S)nn1

- Cc1ccc(S)n[nH+]1: N, 936
- Cc1ccc(S)[nH+]n1: N, 927
- Cc1ccc([SH2+])nn1: S, 763